# Conformers of C=C[C@@H](C)C[C@@H](C=C)c1ccc(Cl)cc1 (calculated, gas phase, atoms numbered as in the SMILES, hydrogens last, ±0.4 kJ/mol)

| conformer | shape | ΔE (kJ/mol) |
| --- | --- | --- |
| 1 | C1-C2-C3-C4 118°; C2-C3-C5-C6 64°; C3-C5-C6-C7 66°; C5-C6-C7-C8 -118°; C5-C6-C9-C10 127° | 0.0 |
| 2 | C1-C2-C3-C4 121°; C2-C3-C5-C6 176°; C3-C5-C6-C7 180°; C5-C6-C7-C8 2°; C5-C6-C9-C10 114° | 1.9 |
| 3 | C1-C2-C3-C4 -5°; C2-C3-C5-C6 174°; C3-C5-C6-C7 177°; C5-C6-C7-C8 129°; C5-C6-C9-C10 129° | 2.5 |
| 4 | C1-C2-C3-C4 -122°; C2-C3-C5-C6 176°; C3-C5-C6-C7 178°; C5-C6-C7-C8 127°; C5-C6-C9-C10 131° | 3.5 |
| 5 | C1-C2-C3-C4 -9°; C2-C3-C5-C6 58°; C3-C5-C6-C7 57°; C5-C6-C7-C8 -122°; C5-C6-C9-C10 117° | 5.4 |